# Calculated enthalpies of isomers (isolated molecules, 298.15 K)

## C13H18F3N3Si (±1.3 kJ/mol)

isomer: enthalpy above the lowest of these (kJ/mol)
C[Si](C)(C)[C@H]1C[C@@H](C#Cc2ncn[nH]2)[C@H](C(F)(F)F)C1: 0
C[Si](C)(C)[C@H]1C[C@H](C#Cc2ncn[nH]2)[C@@H](C(F)(F)F)C1: 0
C[Si](C)(C)[C@@H]1C[C@H](C#Cc2ncn[nH]2)[C@H](C(F)(F)F)C1: 6
C[Si](C)(C)[C@H]1C[C@H](C#Cc2ncn[nH]2)[C@H](C(F)(F)F)C1: 12

## C14H13N7S (±4 kJ/mol)

N#Cc1cncnc1[C@H](N)CNCc1cc2nccnc2s1: 0
c1ccc(SC[C@H](Nc2cnccn2)c2nccnn2)nc1: 68

## C14H27N3O2S2 (±1.3 kJ/mol)

O=S(=O)(NC1CCCCC1)[C@H]1NCC[C@@H]2CSCCN[C@@H]21: 0
O=S(=O)(NC1CCCCC1)[C@H]1NCC[C@H]2CSCCN[C@@H]21: 2
O=S(=O)(NC1CCCCC1)[C@H]1NCC[C@@H]2CSCCN[C@H]21: 2
O=S(=O)(NC1CCCCC1)[C@H]1NCC[C@H]2CSCCN[C@H]21: 13

## C13H11ClF3N5O (±1.4 kJ/mol)

N#C[C@H](c1[nH]ncc1OC(F)(F)F)[C@@H]1CCc2[nH]cnc2[C@@H]1Cl: 0
N#C[C@H](c1[nH]ncc1OC(F)(F)F)[C@@H]1CCc2[nH]cnc2[C@H]1Cl: 2
N#C[C@H](c1[nH]ncc1OC(F)(F)F)[C@H]1CCc2[nH]cnc2[C@H]1Cl: 4
N#C[C@H](c1[nH]ncc1OC(F)(F)F)[C@H]1CCc2[nH]cnc2[C@@H]1Cl: 5

## C12H23N5SSi (±3 kJ/mol)

CS[C@H]1CCCN1/C=C/n1nnc(C[Si](C)(C)C)n1: 0
C[Si](C)(C)[C@]1(CSc2cnccn2)CNC[C@H]1NN: 15

## C7H10O3S (±0.9 kJ/mol)

C=C/C=C(\CO)C(=O)[S@](C)=O: 0
C=C/C=C(/CO)C(=O)[S@](C)=O: 4